Calculated geometry (isolated molecules, Å, at the energy minimum)

33
C11H14BrF3N2O2
H 1.2350 1.9313 0.9299
H 1.7792 -0.1260 -1.1782
C -0.3634 1.4121 0.0206
O -2.4766 1.5518 -1.2193
C -0.0569 -2.8437 -1.5990
C -1.7232 1.9890 -0.1592
N -3.6585 3.1051 -0.1467
H -0.2015 -0.8455 -2.1668
H 0.9344 -1.5208 1.3800
C 1.0451 -0.5924 0.8021
C -2.4323 2.9345 0.4915
H 3.3602 -1.3130 1.8825
C 1.3623 -0.9791 -0.6437
H 2.0870 -1.7883 -0.6997
F 0.2340 -3.6305 -0.5517
C -3.6201 2.2734 -1.1275
H -1.2778 -1.9011 0.4477
C -1.0648 -1.0302 -0.1703
C -0.3612 0.0164 0.6907
N 2.0259 0.2903 1.4160
C 3.3611 -0.3023 1.4595
O 0.3857 2.3624 0.7284
H 3.7754 -0.3508 0.4551
H -2.1470 3.5001 1.3580
C -0.0079 -1.3831 -1.2399
F -1.2694 -3.2013 -2.0360
Br -1.1564 0.1394 2.4656
H 4.0101 0.3282 2.0614
F 0.8200 -3.1420 -2.5660
H 0.0538 1.2569 -0.9848
H -1.9981 -0.6784 -0.5971
H 1.7172 0.4545 2.3695
H -4.3715 2.0832 -1.8722
SMILES: CN[C@@H]1C[C@@H](C(F)(F)F)C[C@]1(Br)[C@H](O)c1cnco1

33
C11H14BrF3N2O2
C -1.1842 1.2951 1.0423
C 0.9341 2.8354 0.9977
C 0.2872 -3.4860 0.4055
H 0.9952 -1.6319 -1.8715
H -1.6680 0.2052 -2.2763
C -0.1915 -0.0460 -0.9188
H -0.6991 -2.0382 -1.5601
H -1.0001 -1.7406 1.7998
C 0.5273 -2.0112 0.2327
C -0.2899 -1.1492 1.2287
N 2.0120 3.0216 1.8597
Br -2.8186 -0.7481 -0.0297
H 1.5925 -1.8696 0.4144
C 0.1726 -1.5099 -1.1710
C -1.0036 -0.0874 0.3834
O -1.8049 2.2051 0.1720
H 2.3786 2.0196 3.7015
F 0.6404 -3.8960 1.6319
O 0.6605 1.4572 2.6864
C 1.7892 2.1937 2.8195
H 0.4185 0.0362 -3.5887
F -0.9950 -3.8220 0.2333
C 0.0383 0.9504 -3.1239
C 0.1193 1.8798 1.4981
H 0.7283 0.4965 -0.6652
H -0.5063 1.5193 -3.8731
H 0.3786 -0.6698 1.9389
H -1.5530 1.9540 -0.7365
N -0.8358 0.7037 -1.9813
H 0.8891 1.5474 -2.7978
H 0.8088 3.4159 0.1027
F 1.0047 -4.1997 -0.4731
H -1.8251 1.1698 1.9186
SMILES: CN[C@@H]1C[C@H](C(F)(F)F)C[C@@]1(Br)[C@H](O)c1cnco1